Computed conformers (gas phase, atoms numbered as in the SMILES, hydrogens last, machine-learned potential, ±0.1 kcal/mol)

**COC(=O)CC(C)(C)[C@@]1([C@H](C)c2nnns2)CS[C@H](C(F)F)C1**

conformer	shape	ΔE (kcal/mol)
1	C1-O2-C3-O4 2°; O2-C3-C5-C6 80°; C3-C5-C6-C7 176°; C5-C6-C9-C10 45°; C6-C9-C10-C11 177°	0.00
2	C1-O2-C3-O4 0°; O2-C3-C5-C6 -81°; C3-C5-C6-C7 -33°; C5-C6-C9-C10 -71°; C6-C9-C10-C11 175°	1.67
3	C1-O2-C3-O4 1°; O2-C3-C5-C6 103°; C3-C5-C6-C7 71°; C5-C6-C9-C10 -66°; C6-C9-C10-C11 -82°	2.42
4	C1-O2-C3-O4 2°; O2-C3-C5-C6 101°; C3-C5-C6-C7 -44°; C5-C6-C9-C10 171°; C6-C9-C10-C11 175°	2.47
5	C1-O2-C3-O4 2°; O2-C3-C5-C6 68°; C3-C5-C6-C7 -176°; C5-C6-C9-C10 165°; C6-C9-C10-C11 176°	3.23

**C1=C([C@@H]2CO2)C[C@H]1C1CC1**

conformer	shape	ΔE (kcal/mol)
1	C1-C2-C3-C4 -152°; C6-C7-C8-C9 142°	0.00
2	C1-C2-C3-C4 -152°; C6-C7-C8-C9 32°	0.51
3	C1-C2-C3-C4 69°; C6-C7-C8-C9 69°	0.93
4	C1-C2-C3-C4 67°; C6-C7-C8-C9 -165°	0.97

**COCC[C@@](N)(O)C#N**

conformer	shape	ΔE (kcal/mol)
1	C1-O2-C3-C4 -174°; O2-C3-C4-C5 59°; C3-C4-C5-N6 171°; C4-C5-N6-H17 179°; C4-C5-O7-H19 40°; hydrogen bond O7-H···O2 1.88 Å	0.00
2	C1-O2-C3-C4 178°; O2-C3-C4-C5 -63°; C3-C4-C5-N6 73°; C4-C5-N6-H17 -44°; C4-C5-O7-H19 -86°; hydrogen bond N6-H···O2 2.07 Å	1.56
3	C1-O2-C3-C4 -175°; O2-C3-C4-C5 57°; C3-C4-C5-N6 174°; C4-C5-N6-H17 -72°; C4-C5-O7-H19 42°; hydrogen bond O7-H···O2 1.89 Å	1.65
4	C1-O2-C3-C4 80°; O2-C3-C4-C5 61°; C3-C4-C5-N6 177°; C4-C5-N6-H17 -178°; C4-C5-O7-H19 40°; hydrogen bond O7-H···O2 1.89 Å	1.77
5	C1-O2-C3-C4 -179°; O2-C3-C4-C5 -54°; C3-C4-C5-N6 -53°; C4-C5-N6-H17 -174°; C4-C5-O7-H19 -45°; hydrogen bond O7-H···O2 1.94 Å	2.36

**NC(=O)[C@@H](Cl)CF**

conformer	shape	ΔE (kcal/mol)
1	H8-N1-C2-O3 -2°; N1-C2-C4-Cl5 -1°; C2-C4-C6-F7 169°	0.00
2	H8-N1-C2-O3 165°; N1-C2-C4-Cl5 82°; C2-C4-C6-F7 72°	1.95
3	H8-N1-C2-O3 -9°; N1-C2-C4-Cl5 -44°; C2-C4-C6-F7 58°	2.12
4	H8-N1-C2-O3 164°; N1-C2-C4-Cl5 163°; C2-C4-C6-F7 -55°	6.25